# Bond strengths of CS(=O)(=O)CC(=O)NCC#N (computed, isolated molecules, 298.15 K, ±2 kJ/mol)

bond: radicals formed, bond dissociation enthalpy (kJ/mol)
C-S: C[S](=O)=O + [CH2]C(=O)NCC#N, 291.5
C-S: methyl radical ([CH3]) + N#CCNC(=O)C[S](=O)=O, 316.7
C-H: CS(=O)(=O)CC(=O)N[CH]C#N + hydrogen atom ([H]), 361.7
C-N: CS(=O)(=O)CC([NH])=O + [CH2]C#N, 370.1
C-C: [CH2]S(C)(=O)=O + N#CCN[C]=O, 390.2
C-H: CS(=O)(=O)[CH]C(=O)NCC#N + hydrogen atom ([H]), 422.0
C-N: CS(=O)(=O)C[C]=O + N#CC[NH], 426.5
C-H: [CH2]S(=O)(=O)CC(=O)NCC#N + hydrogen atom ([H]), 440.6
C-C: [CH2]NC(=O)CS(C)(=O)=O + [C]#N, 461.3
N-H: CS(=O)(=O)CC(=O)[N]CC#N + hydrogen atom ([H]), 465.6